Geometry, calculated (gas phase, Å, at the energy minimum)

27
C7H14B2O4
B 1.4440 1.2016 -0.8592
O 2.5248 0.3991 -0.6188
C -1.1529 1.1452 -3.3821
O -0.9632 -1.6120 3.2919
H -1.6671 1.8333 -4.0374
C -0.8312 0.4692 0.0707
H -2.3560 0.3006 3.6049
O 1.6131 2.5472 -0.7412
H 2.1231 -1.9573 1.4419
B -1.0527 -0.5407 2.4528
C -0.1690 -0.4139 1.1374
H -1.8011 0.0439 -0.2014
H -0.5681 -2.2661 0.0115
H 0.7590 0.0692 1.4741
C 1.3364 -2.4158 0.8542
C 0.0070 0.6370 -1.2159
H -1.0034 0.1343 -3.7397
H 2.5120 2.7711 -0.4898
C 0.1920 -1.7691 0.6089
H -0.8746 2.5489 -1.8579
H 2.3022 -0.5337 -0.6573
H 1.5132 -3.4121 0.4751
O -1.9016 0.4700 2.7765
H -1.0373 1.4493 0.5022
C -0.7134 1.5264 -2.1830
H 0.1183 -0.3502 -1.6783
H -0.3536 -2.2755 2.9596

Structure: C=C[C@H](C[C@H](C=C)B(O)O)B(O)O